## Reaction thermochemistry (computed, isolated molecules, 298.15 K, from a machine-learned potential, ±3 kJ/mol)

reaction,type,ΔH (kJ/mol),ΔG (kJ/mol)
Oc1csc(Cc2ccccc2)n1 + C → Cc1ccccc1 + Cc1nc(O)cs1,exchange of groups with methane,10,-6